Conformers of CCO[C@H](O)c1noc(S(=O)(=O)CP(C)C)n1, calculated (isolated molecules, atoms numbered as in the SMILES, hydrogens last, ±0.1 kcal/mol)

conformer,shape,relative energy (kcal/mol)
1,C1-C2-O3-C4 -178°; C2-O3-C4-O5 -68°; O3-C4-O5-H24 -69°; O3-C4-C6-N7 -102°; O8-C9-S10-O11 65°,0.00
2,C1-C2-O3-C4 -179°; C2-O3-C4-O5 -69°; O3-C4-O5-H24 -69°; O3-C4-C6-N7 -102°; O8-C9-S10-O11 -67°,0.07
3,C1-C2-O3-C4 97°; C2-O3-C4-O5 -70°; O3-C4-O5-H24 -67°; O3-C4-C6-N7 -107°; O8-C9-S10-O11 -111°,0.86
4,C1-C2-O3-C4 -180°; C2-O3-C4-O5 -69°; O3-C4-O5-H24 -67°; O3-C4-C6-N7 -109°; O8-C9-S10-O11 -95°,1.05
5,C1-C2-O3-C4 174°; C2-O3-C4-O5 -166°; O3-C4-O5-H24 -63°; O3-C4-C6-N7 -106°; O8-C9-S10-O11 -23°,1.27